**Calculated enthalpies of homolysis (gas phase, 298.15 K, some bonds left out, from a machine-learned potential, ±0.6 kcal/mol)**

CC(=O)NC1CCN(Br)CC1:

bond,radicals formed,enthalpy of homolysis (kcal/mol)
N-H,CC(=O)[N]C1CCN(Br)CC1 + [H],107.5
C-H,CC(=O)NC1[CH]CN(Br)CC1 + [H],100.8
C-H,[CH2]C(=O)NC1CCN(Br)CC1 + [H],98.4
C-N,C[C]=O + [NH]C1CCN(Br)CC1,97.3
C-N,CC([NH])=O + BrN1CC[CH]CC1,96.4
C-H,CC(=O)N[C]1CCN(Br)CC1 + [H],95.2
C-C,[CH3] + O=[C]NC1CCN(Br)CC1,88.5
Br-N,CC(=O)NC1CC[N]CC1 + [Br],49.1

CC(=O)NC1CCN(C(C)(C)C)CC1:

bond,radicals formed,enthalpy of homolysis (kcal/mol)
N-H,CC(=O)[N]C1CCN(C(C)(C)C)CC1 + [H],107.4
C-H,[CH2]C(C)(C)N1CCC(NC(C)=O)CC1 + [H],101.1
C-H,CC(=O)NC1[CH]CN(C(C)(C)C)CC1 + [H],100.6
C-H,[CH2]C(=O)NC1CCN(C(C)(C)C)CC1 + [H],98.3
C-N,C[C]=O + CC(C)(C)N1CCC([NH])CC1,97.1
C-N,CC([NH])=O + CC(C)(C)N1CC[CH]CC1,96.9
C-H,CC(=O)N[C]1CCN(C(C)(C)C)CC1 + [H],95.2
C-H,CC(=O)NC1C[CH]N(C(C)(C)C)CC1 + [H],93.5
C-C,[CH3] + CC(C)(C)N1CCC(N[C]=O)CC1,87.9
C-C,C[C](C)N1CCC(NC(C)=O)CC1 + [CH3],81.0
C-N,CC(=O)NC1CC[N]CC1 + C[C](C)C,76.2

CC(=O)NC1CCN(C(F)(F)F)CC1:

bond,radicals formed,enthalpy of homolysis (kcal/mol)
C-F,CC(=O)NC1CCN([C](F)F)CC1 + [F],125.1
N-H,CC(=O)[N]C1CCN(C(F)(F)F)CC1 + [H],107.6
C-H,CC(=O)NC1[CH]CN(C(F)(F)F)CC1 + [H],101.1
C-H,[CH2]C(=O)NC1CCN(C(F)(F)F)CC1 + [H],98.5
C-N,CC(=O)NC1CC[N]CC1 + F[C](F)F,97.6
C-N,C[C]=O + [NH]C1CCN(C(F)(F)F)CC1,97.1
C-N,CC([NH])=O + FC(F)(F)N1CC[CH]CC1,96.5
C-H,CC(=O)N[C]1CCN(C(F)(F)F)CC1 + [H],95.3
C-H,CC(=O)NC1C[CH]N(C(F)(F)F)CC1 + [H],95.2
C-C,[CH3] + O=[C]NC1CCN(C(F)(F)F)CC1,88.6